Heats of reaction, calculated (gas phase, 298.15 K, ±3 kJ/mol):

reaction: type, heat of reaction (kJ/mol), ΔG (kJ/mol)
Cc1cccc(C(=O)OCBr)c1 + C (methane) → Cc1cccc(C)c1 + O=COCBr: exchange of groups with methane, 53.5, 38.6
Cc1cccc(C(=O)OCBr)c1 + ClCl (chlorine) → O=C(OCBr)c1cccc(CCl)c1 + Cl (hydrogen chloride): chlorination of a saturated carbon, -111.5, -106.4